Conformers (computed, isolated molecules, atoms numbered as in the SMILES, hydrogens last, ±0.1 kcal/mol):

**C#CC[P@](COC)N(c1nnn(C(=O)O)n1)c1nnno1**

| conformer | shape | ΔE (kcal/mol) |
| --- | --- | --- |
| 1 | C2-C3-P4-C5 159°; C3-P4-C5-O6 71°; P4-C5-O6-C7 -179°; C3-P4-N8-C9 -125°; P4-N8-C9-N10 -63°; hydrogen bond O15-H···N11 2.03 Å | 0.00 |
| 2 | C2-C3-P4-C5 -69°; C3-P4-C5-O6 -160°; P4-C5-O6-C7 -179°; C3-P4-N8-C9 -130°; P4-N8-C9-N10 59° | 1.02 |
| 3 | C2-C3-P4-C5 160°; C3-P4-C5-O6 67°; P4-C5-O6-C7 177°; C3-P4-N8-C9 -131°; P4-N8-C9-N10 -57° | 1.11 |
| 4 | C2-C3-P4-C5 154°; C3-P4-C5-O6 -171°; P4-C5-O6-C7 -73°; C3-P4-N8-C9 -155°; P4-N8-C9-N10 178°; hydrogen bond O15-H···N11 2.03 Å | 1.29 |
| 5 | C2-C3-P4-C5 161°; C3-P4-C5-O6 -173°; P4-C5-O6-C7 -179°; C3-P4-N8-C9 -124°; P4-N8-C9-N10 -54° | 1.52 |

**CC(=O)N[C@H]1[C@H]2CCC[C@H]2C[C@H]1S(C)(=O)=O**

| conformer | shape | ΔE (kcal/mol) |
| --- | --- | --- |
| 1 | C1-C2-N4-C5 175°; C2-N4-C5-C6 95°; C11-C12-S13-C14 171°; hydrogen bond N4-H···O15 2.09 Å | 0.00 |
| 2 | C1-C2-N4-C5 172°; C2-N4-C5-C6 95°; C11-C12-S13-C14 171°; hydrogen bond N4-H···O15 2.10 Å | 0.05 |
| 3 | C1-C2-N4-C5 171°; C2-N4-C5-C6 95°; C11-C12-S13-C14 -68°; hydrogen bond N4-H···O15 2.11 Å | 0.47 |
| 4 | C1-C2-N4-C5 170°; C2-N4-C5-C6 90°; C11-C12-S13-C14 -67°; hydrogen bond N4-H···O15 2.10 Å | 1.32 |
| 5 | C1-C2-N4-C5 166°; C2-N4-C5-C6 171°; C11-C12-S13-C14 -80° | 1.69 |